**Reaction enthalpies from bond strengths, calculated (isolated molecules, 298.15 K, bond dissociation enthalpies in kJ/mol, ±1.9 kJ/mol)**

CC(=O)C(=O)O (pyruvic acid) + ClCl (chlorine) → CC(=O)Cl (acetyl chloride) + O=C(O)Cl; broken C-C in CC(=O)C(=O)O (pyruvic acid) 338.9, Cl-Cl in ClCl (chlorine) 242.0; formed C-Cl in CC(=O)Cl (acetyl chloride) 352.4, C-Cl in O=C(O)Cl 352.0; ΔH 580.9 - 704.4 = -123.5 kJ/mol

CC(=O)C(F)(F)F + C (methane) → CC(F)(F)F + CC=O (acetaldehyde); broken C-C in CC(=O)C(F)(F)F 353.6, C-H in C (methane) 438.0; formed C-C in CC(F)(F)F 430.4, C-H in CC=O (acetaldehyde) 372.9; ΔH 791.6 - 803.3 = -11.7 kJ/mol

CC(=O)C(N)=O + N (ammonia) → CC(N)=O (acetamide) + NC=O (formamide); broken C-C in CC(=O)C(N)=O 333.5, N-H in N (ammonia) 448.6; formed C-N in CC(N)=O (acetamide) 410.2, C-H in NC=O (formamide) 392.6; ΔH 782.1 - 802.8 = -20.7 kJ/mol

CC(=O)CC(=O)C#N + F (hydrogen fluoride) → CC(=O)F + CC(=O)C#N; broken C-C in CC(=O)CC(=O)C#N 310.8, F-H in F (hydrogen fluoride) 570.3; formed C-F in CC(=O)F 509.2, C-H in CC(=O)C#N 400.6; ΔH 881.1 - 909.8 = -28.7 kJ/mol

CC(=O)CC(=O)CC1CC1 + N (ammonia) → NC(=O)CC1CC1 + CC(C)=O (acetone); broken C-C in CC(=O)CC(=O)CC1CC1 325.1, N-H in N (ammonia) 448.6; formed C-N in NC(=O)CC1CC1 409.8, C-H in CC(C)=O (acetone) 403.2; ΔH 773.7 - 813.0 = -39.3 kJ/mol